## Calculated electron affinities of radicals (isolated molecules, 298.15 K, machine-learned potential, ±2 kJ/mol)

radical: anion, electron affinity (kJ/mol)
CC(=O)[CH]C=Cc1cccc(S)c1: CC(=O)[CH-]C=Cc1cccc(S)c1, 205.7
[CH2]C(=O)CC=Cc1cccc(S)c1: [CH2-]C(=O)CC=Cc1cccc(S)c1, 209.0
CC(=O)CC=Cc1cccc([S])c1: CC(=O)CC=Cc1cccc([S-])c1, 246.8